# Reaction enthalpies from bond strengths (calculated, isolated molecules, 298.15 K, bond dissociation enthalpies in kcal/mol, ±0.6 kcal/mol)

CN(C)c1cccc(C=O)n1 + chloromethane, CCl → acetaldehyde, CC=O + CN(C)c1cccc(Cl)n1; broken C-C in CN(C)c1cccc(C=O)n1 93.8, C-Cl in chloromethane, CCl 83.6; formed C-C in acetaldehyde, CC=O 84.4, C-Cl in CN(C)c1cccc(Cl)n1 93.1; ΔH 177.4 - 177.5 = -0.1 kcal/mol

COC(=O)c1cccc(C(=O)OC)n1 + hydrogen chloride, Cl → COC(=O)c1cc(Cl)cc(C(=O)OC)n1 + hydrogen, [H][H]; broken C-H in COC(=O)c1cccc(C(=O)OC)n1 112.7, Cl-H in hydrogen chloride, Cl 103.0; formed C-Cl in COC(=O)c1cc(Cl)cc(C(=O)OC)n1 95.9, H-H in hydrogen, [H][H] 104.1; ΔH 215.7 - 200.0 = 15.7 kcal/mol